# Bonds broken and formed, computed (gas phase, 298.15 K, bond dissociation enthalpies in kJ/mol, from a machine-learned potential, ±2 kJ/mol)

CS(=O)(=O)COC(=O)C(N)O + hydrogen sulfide, S -> CS(=O)(=O)COC(=O)C(O)S + ammonia, N: ΔH 1.2 kJ/mol
  broken: C-N in CS(=O)(=O)COC(=O)C(N)O 319.3, S-H in hydrogen sulfide, S 380.5
  formed: C-S in CS(=O)(=O)COC(=O)C(O)S 250.0, N-H in ammonia, N 448.6